# Bonds broken and formed (computed, gas phase, 298.15 K, bond dissociation enthalpies in kJ/mol, ±2 kJ/mol)

CCc1cccnc1CN + hydrogen peroxide (OO) → ethanol (CCO) + NCc1ncccc1O; broken C-C in CCc1cccnc1CN 426, O-O in hydrogen peroxide (OO) 210; formed C-O in ethanol (CCO) 393, C-O in NCc1ncccc1O 488; ΔH 636 - 881 = -245 kJ/mol

CCc1cccnc1CO + methane (C) → CCc1cccnc1C(C)O + hydrogen ([H][H]); broken C-H in CCc1cccnc1CO 333, C-H in methane (C) 438; formed C-C in CCc1cccnc1C(C)O 297, H-H in hydrogen ([H][H]) 435; ΔH 771 - 732 = 39 kJ/mol